**Effects of one substituent, calculated (gas phase, 298.15 K, ±0.5 kcal/mol)**

Bond dissociation enthalpy

| substituent | molecule | product | bond dissociation enthalpy (kcal/mol) |
| --- | --- | --- | --- |
| aminomethyl | CSc1cccc(CCCN)c1 | CSc1[c]ccc(CCCN)c1 + [H] | 111.5 |
| mercapto | CSc1cccc(CCS)c1 | CSc1[c]ccc(CCS)c1 + [H] | 111.9 |
| dimethylamino | CSc1cccc(CCN(C)C)c1 | CSc1[c]ccc(CCN(C)C)c1 + [H] | 112.2 |
| vinyl | C=CCCc1cccc(SC)c1 | C=CCCc1cc[c]c(SC)c1 + [H] | 112.4 |
| tert-butyl | CSc1cccc(CCC(C)(C)C)c1 | CSc1[c]ccc(CCC(C)(C)C)c1 + [H] | 112.4 |
| methyl | CCCc1cccc(SC)c1 | CCCc1cc[c]c(SC)c1 + [H] | 112.4 |
| isopropyl | CSc1cccc(CCC(C)C)c1 | CSc1[c]ccc(CCC(C)C)c1 + [H] | 112.4 |
| H | CCc1cccc(SC)c1 | CCc1cc[c]c(SC)c1 + [H] | 112.4 |
| chloro | CSc1cccc(CCCl)c1 | CSc1[c]ccc(CCCl)c1 + [H] | 112.5 |
| bromo | CSc1cccc(CCBr)c1 | CSc1[c]ccc(CCBr)c1 + [H] | 112.5 |
| amino | CSc1cccc(CCN)c1 | CSc1[c]ccc(CCN)c1 + [H] | 112.6 |
| hydroxy | CSc1cccc(CCO)c1 | CSc1[c]ccc(CCO)c1 + [H] | 112.6 |
| acetoxy | CSc1cccc(CCOC(C)=O)c1 | CSc1[c]ccc(CCOC(C)=O)c1 + [H] | 112.7 |
| formyl | CSc1cccc(CCC=O)c1 | CSc1[c]ccc(CCC=O)c1 + [H] | 112.9 |
| acetyl | CSc1cccc(CCC(C)=O)c1 | CSc1[c]ccc(CCC(C)=O)c1 + [H] | 112.9 |
| acetamido | CSc1cccc(CCNC(C)=O)c1 | CSc1[c]ccc(CCNC(C)=O)c1 + [H] | 112.9 |
| carboxy | CSc1cccc(CCC(=O)O)c1 | CSc1[c]ccc(CCC(=O)O)c1 + [H] | 113.0 |
| methylthio | CSCCc1cccc(SC)c1 | CSCCc1cc[c]c(SC)c1 + [H] | 113.2 |
| carbamoyl | CSc1cccc(CCC(N)=O)c1 | CSc1[c]ccc(CCC(N)=O)c1 + [H] | 113.4 |
| phenyl | CSc1cccc(CCc2ccccc2)c1 | CSc1[c]ccc(CCc2ccccc2)c1 + [H] | 113.5 |

| substituent | molecule | product | bond dissociation enthalpy (kcal/mol) |
| --- | --- | --- | --- |
| phenyl | O=CCNCc1ccccc1 | [NH]CC=O + [CH2]c1ccccc1 | 70.9 |
| formyl | O=CCNCC=O | [CH2]C=O + [NH]CC=O | 74.7 |
| cyano | N#CCNCC=O | [CH2]C#N + [NH]CC=O | 74.7 |
| acetyl | CC(=O)CNCC=O | [CH2]C(C)=O + [NH]CC=O | 77.1 |
| methylthio | CSCNCC=O | [CH2]SC + [NH]CC=O | 77.7 |
| dimethylamino | CN(C)CNCC=O | [CH2]N(C)C + [NH]CC=O | 78.1 |
| carboxy | O=CCNCC(=O)O | [NH]CC=O + [CH2]C(=O)O | 78.2 |
| amino | NCNCC=O | [CH2]N + [NH]CC=O | 78.9 |
| methoxycarbonyl | COC(=O)CNCC=O | [CH2]C(=O)OC + [NH]CC=O | 79.0 |
| cyclopropyl | O=CCNCC1CC1 | [NH]CC=O + [CH2]C1CC1 | 80.8 |
| carbamoyl | NC(=O)CNCC=O | [CH2]C(N)=O + [NH]CC=O | 81.2 |
| ethyl | CCCNCC=O | [CH2]CC + [NH]CC=O | 82.8 |
| benzyl | O=CCNCCc1ccccc1 | [NH]CC=O + [CH2]Cc1ccccc1 | 83.6 |
| trifluoromethyl | O=CCNCC(F)(F)F | [NH]CC=O + [CH2]C(F)(F)F | 84.3 |
| methoxy | COCNCC=O | [CH2]OC + [NH]CC=O | 85.0 |
| hydroxy | O=CCNCO | [NH]CC=O + [CH2]O | 86.3 |
| nitro | O=CCNC[N+](=O)[O-] | [NH]CC=O + [CH2][N+](=O)[O-] | 87.3 |
| bromo | O=CCNCBr | [NH]CC=O + [CH2]Br | 88.1 |
| acetoxy | CC(=O)OCNCC=O | [CH2]OC(C)=O + [NH]CC=O | 88.6 |
| fluoro | O=CCNCF | [NH]CC=O + [CH2]F | 92.1 |

Hydrogenation of the C=O bond with [H][H]

| substituent | molecule | product | reaction enthalpy (kcal/mol) |
| --- | --- | --- | --- |
| fluoro | Nc1cccc(C(=O)CF)c1 | Nc1cccc(C(O)CF)c1 | -17.7 |
| chloro | Nc1cccc(C(=O)CCl)c1 | Nc1cccc(C(O)CCl)c1 | -17.0 |
| bromo | Nc1cccc(C(=O)CBr)c1 | Nc1cccc(C(O)CBr)c1 | -16.5 |
| dimethylamino | CN(C)CC(=O)c1cccc(N)c1 | CN(C)CC(O)c1cccc(N)c1 | -16.1 |
| cyano | N#CCC(=O)c1cccc(N)c1 | N#CCC(O)c1cccc(N)c1 | -15.8 |
| methoxy | COCC(=O)c1cccc(N)c1 | COCC(O)c1cccc(N)c1 | -15.8 |
| methylsulfonyl | CS(=O)(=O)CC(=O)c1cccc(N)c1 | CS(=O)(=O)CC(O)c1cccc(N)c1 | -15.5 |
| acetoxy | CC(=O)OCC(=O)c1cccc(N)c1 | CC(=O)OCC(O)c1cccc(N)c1 | -14.6 |
| acetamido | CC(=O)NCC(=O)c1cccc(N)c1 | CC(=O)NCC(O)c1cccc(N)c1 | -14.2 |
| methylthio | CSCC(=O)c1cccc(N)c1 | CSCC(O)c1cccc(N)c1 | -14.1 |
| phenyl | Nc1cccc(C(=O)Cc2ccccc2)c1 | Nc1cccc(C(O)Cc2ccccc2)c1 | -14.1 |
| vinyl | C=CCC(=O)c1cccc(N)c1 | C=CCC(O)c1cccc(N)c1 | -13.7 |
| cyclopropyl | Nc1cccc(C(=O)CC2CC2)c1 | Nc1cccc(C(O)CC2CC2)c1 | -13.0 |
| benzyl | Nc1cccc(C(=O)CCc2ccccc2)c1 | Nc1cccc(C(O)CCc2ccccc2)c1 | -12.8 |
| ethyl | CCCC(=O)c1cccc(N)c1 | CCCC(O)c1cccc(N)c1 | -12.2 |
| hydroxy | Nc1cccc(C(=O)CO)c1 | Nc1cccc(C(O)CO)c1 | -12.1 |
| H | CC(=O)c1cccc(N)c1 | CC(O)c1cccc(N)c1 | -11.9 |
| isopropyl | CC(C)CC(=O)c1cccc(N)c1 | CC(C)CC(O)c1cccc(N)c1 | -11.8 |
| tert-butyl | CC(C)(C)CC(=O)c1cccc(N)c1 | CC(C)(C)CC(O)c1cccc(N)c1 | -11.5 |
| hydroxymethyl | Nc1cccc(C(=O)CCO)c1 | Nc1cccc(C(O)CCO)c1 | -10.8 |